**Calculated electron affinities of radicals (gas phase, 298.15 K, from a machine-learned potential, ±0.6 kcal/mol)**

radical: anion | electron affinity (kcal/mol)
[CH2]C(=O)OC(C)c1ccc(C)cc1: [CH2-]C(=O)OC(C)c1ccc(C)cc1 | 43.2